## Bond lengths and angles (calculated, isolated molecules, atoms numbered as in the SMILES, hydrogens last)

### Brc1ccc2c(ccc3nnoc32)c1

bond	length (Å)
Br1-C2	1.886
C2:C3	1.407
C3:C4	1.373
C4:C5	1.408
C5:C6	1.419
C6:C7	1.434
C7:C8	1.366
C8:C9	1.412
C9:N10	1.383
N10:N11	1.244
N11:O12	1.473
O12:C13	1.329
C6:C14	1.413
C14:C2	1.372
C13:C5	1.415
C13:C9	1.373

angle	value (degrees)
Br1-C2-C3	118.4
Br1-C2-C14	119.6
C3-C2-C14	122.0
C2-C3-C4	119.2
C3-C4-C5	120.1
C4-C5-C6	120.7
C4-C5-C13	124.2
C6-C5-C13	115.1
C5-C6-C7	121.2
C5-C6-C14	118.2
C7-C6-C14	120.6
C6-C7-C8	121.9
C7-C8-C9	116.8
C8-C9-N10	131.1

### CC(=O)C/C=C/[C@H](O)NC(C)=O

bond	length (Å)
C1-C2	1.507
C2=O3	1.210
C2-C4	1.520
C4-C5	1.492
C5=C6	1.329
C6-C7	1.496
C7-O8	1.403
C7-N9	1.455
N9-C10	1.361
C10-C11	1.505
C10=O12	1.222

angle	value (degrees)
C1-C2-O3	122.1
C1-C2-C4	116.0
O3-C2-C4	121.9
C2-C4-C5	113.0
C4-C5-C6	123.6
C5-C6-C7	123.6
C6-C7-O8	110.3
C6-C7-N9	108.4
O8-C7-N9	111.8
C7-N9-C10	118.6
N9-C10-C11	116.5
N9-C10-O12	121.2
C11-C10-O12	122.3

### CC(=O)C/C=C\[C@H](O)NC(C)=O

bond	length (Å)
C1-C2	1.503
C2=O3	1.213
C2-C4	1.524
C4-C5	1.498
C5=C6	1.332
C6-C7	1.501
C7-O8	1.403
C7-N9	1.452
N9-C10	1.351
C10-C11	1.505
C10=O12	1.227

angle	value (degrees)
C1-C2-O3	121.9
C1-C2-C4	116.2
O3-C2-C4	121.9
C2-C4-C5	114.0
C4-C5-C6	125.5
C5-C6-C7	125.1
C6-C7-O8	107.7
C6-C7-N9	109.7
O8-C7-N9	111.8
C7-N9-C10	119.3
N9-C10-C11	116.4
N9-C10-O12	121.4
C11-C10-O12	122.3

### CC(=O)/N=C\c1ccc(Cl)cc1

bond	length (Å)
C1-C2	1.505
C2=O3	1.210
C2-N4	1.399
N4=C5	1.271
C5-C6	1.474
C6:C7	1.397
C7:C8	1.387
C8:C9	1.389
C9-Cl10	1.727
C9:C11	1.390
C11:C12	1.388
C12:C6	1.399

angle	value (degrees)
C1-C2-O3	124.1
C1-C2-N4	113.5
O3-C2-N4	122.2
C2-N4-C5	125.7
N4-C5-C6	129.5
C5-C6-C7	117.1
C5-C6-C12	123.9
C7-C6-C12	119.0
C6-C7-C8	121.1
C7-C8-C9	118.8
C8-C9-Cl10	119.4
C8-C9-C11	121.2
Cl10-C9-C11	119.4
C9-C11-C12	119.5

### C[C@](C[C@H](O)OC(=O)c1ccccc1)(CS(C)(=O)=O)c1ncc[nH]1

bond	length (Å)
C1-C2	1.536
C2-C3	1.542
C3-C4	1.522
C4-O5	1.368
C4-O6	1.457
O6-C7	1.338
C7=O8	1.212
C7-C9	1.487
C9:C10	1.394
C10:C11	1.388
C11:C12	1.392
C12:C13	1.391
C13:C14	1.389
C2-C15	1.545
C15-S16	1.790
S16-C17	1.765
S16=O18	1.444
S16=O19	1.431
C2-C20	1.510
C20:N21	1.321
N21:C22	1.377
C22:C23	1.364
C23:N24	1.372
C14:C9	1.394
N24:C20	1.354

angle	value (degrees)
C1-C2-C3	106.5
C1-C2-C15	112.9
C1-C2-C20	108.7
C3-C2-C15	107.2
C3-C2-C20	109.8
C15-C2-C20	111.6
C2-C3-C4	117.5
C3-C4-O5	115.4
C3-C4-O6	106.4
O5-C4-O6	107.6
C4-O6-C7	115.9
O6-C7-O8	123.7
O6-C7-C9	112.5
O8-C7-C9	123.8

### CO[C@@H]1CC[C@H](C(F)F)CC1

bond	length (Å)
C1-O2	1.409
O2-C3	1.421
C3-C4	1.526
C4-C5	1.524
C5-C6	1.528
C6-C7	1.505
C7-F8	1.363
C7-F9	1.362
C6-C10	1.527
C10-C11	1.525
C11-C3	1.519

angle	value (degrees)
C1-O2-C3	113.5
O2-C3-C4	112.2
O2-C3-C11	106.4
C4-C3-C11	110.4
C3-C4-C5	111.3
C4-C5-C6	110.7
C5-C6-C7	110.4
C5-C6-C10	110.8
C7-C6-C10	110.4
C6-C7-F8	110.7
C6-C7-F9	110.7
F8-C7-F9	106.5
C6-C10-C11	111.2
C10-C11-C3	111.7